Conformers, calculated (gas phase, atoms numbered as in the SMILES, hydrogens last, ±0.4 kJ/mol)

**CC(C)N(OC=O)c1ccc2c(n1)CCC2**

| conformer | shape | relative energy (kJ/mol) |
| --- | --- | --- |
| 1 | C1-C2-N4-O5 66°; C2-N4-O5-C6 -116°; N4-O5-C6-O7 180°; C2-N4-C8-C9 -145° | 0.0 |
| 2 | C1-C2-N4-O5 -60°; C2-N4-O5-C6 -114°; N4-O5-C6-O7 -2°; C2-N4-C8-C9 -154° | 6.0 |
| 3 | C1-C2-N4-O5 64°; C2-N4-O5-C6 -135°; N4-O5-C6-O7 -179°; C2-N4-C8-C9 24° | 11.5 |
| 4 | C1-C2-N4-O5 -76°; C2-N4-O5-C6 -114°; N4-O5-C6-O7 180°; C2-N4-C8-C9 -144° | 12.5 |
| 5 | C1-C2-N4-O5 -42°; C2-N4-O5-C6 111°; N4-O5-C6-O7 1°; C2-N4-C8-C9 176° | 17.0 |

**COC(=O)/C=C\C=C\C#N**

| conformer | shape | relative energy (kJ/mol) |
| --- | --- | --- |
| 1 | C1-O2-C3-O4 0°; O2-C3-C5-C6 180°; C5-C6-C7-C8 -180° | 0.0 |
| 2 | C1-O2-C3-O4 0°; O2-C3-C5-C6 -1°; C5-C6-C7-C8 -180° | 6.4 |
| 3 | C1-O2-C3-O4 0°; O2-C3-C5-C6 -169°; C5-C6-C7-C8 -13° | 19.7 |
| 4 | C1-O2-C3-O4 -3°; O2-C3-C5-C6 -49°; C5-C6-C7-C8 -43° | 27.9 |

**C[S@](=O)C/N=C/c1ccc(C#N)cc1**

| conformer | shape | relative energy (kJ/mol) |
| --- | --- | --- |
| 1 | C1-S2-C4-N5 56°; S2-C4-N5-C6 79°; N5-C6-C7-C8 -5° | 0.0 |
| 2 | C1-S2-C4-N5 177°; S2-C4-N5-C6 -88°; N5-C6-C7-C8 -179° | 7.1 |
| 3 | C1-S2-C4-N5 -63°; S2-C4-N5-C6 -101°; N5-C6-C7-C8 -177° | 9.4 |

**O=C(CC(=O)c1ccc(F)cc1)c1ccccc1**

| conformer | shape | relative energy (kJ/mol) |
| --- | --- | --- |
| 1 | O1-C2-C3-C4 -108°; C2-C3-C4-O5 -109°; C3-C4-C6-C7 0°; O1-C2-C13-C14 -1° | 0.0 |
| 2 | O1-C2-C3-C4 -109°; C2-C3-C4-O5 -111°; C3-C4-C6-C7 2°; O1-C2-C13-C14 0° | 0.0 |
| 3 | O1-C2-C3-C4 -106°; C2-C3-C4-O5 -107°; C3-C4-C6-C7 -3°; O1-C2-C13-C14 178° | 0.0 |

**CC(C)(C)[C@H](C[C@H]1C[C@H]2C[C@H](F)[C@H]21)C(=O)c1ncnnc1S**

| conformer | shape | relative energy (kJ/mol) |
| --- | --- | --- |
| 1 | C1-C2-C5-C6 -72°; C2-C5-C6-C7 163°; C5-C6-C7-C8 69°; C2-C5-C14-O15 77°; C5-C14-C16-N17 -9° | 0.0 |
| 2 | C1-C2-C5-C6 171°; C2-C5-C6-C7 168°; C5-C6-C7-C8 -165°; C2-C5-C14-O15 82°; C5-C14-C16-N17 -26° | 3.3 |
| 3 | C1-C2-C5-C6 50°; C2-C5-C6-C7 168°; C5-C6-C7-C8 75°; C2-C5-C14-O15 71°; C5-C14-C16-N17 8° | 7.0 |
| 4 | C1-C2-C5-C6 161°; C2-C5-C6-C7 67°; C5-C6-C7-C8 58°; C2-C5-C14-O15 82°; C5-C14-C16-N17 -24° | 20.5 |